Reaction energies (computed, gas phase, 298.15 K, ±0.04 eV)

reaction,type,reaction enthalpy (eV)
CC(=O)Oc1cccc(NC(=O)C=O)c1 + hydrogen ([H][H]) -> CC(=O)Oc1cccc(NC(=O)CO)c1,reverse of the loss of hydrogen from the alcohol,-0.874
CC(=O)Oc1cccc(N)c1 + O=C(O)CO -> CC(=O)Oc1cccc(NC(=O)CO)c1 + water (O),reverse of the hydrolysis of the C(=O)-N bond,-0.107
CC(=O)Oc1ccc(Cl)c(NC(=O)CO)c1 + hydrogen chloride (Cl) -> CC(=O)Oc1cccc(NC(=O)CO)c1 + chlorine (ClCl),reverse of the chlorination of the aromatic ring,1.289
CC(=O)Oc1cccc(NC(=O)C(O)Cl)c1 + hydrogen chloride (Cl) -> CC(=O)Oc1cccc(NC(=O)CO)c1 + chlorine (ClCl),reverse of the chlorination of a saturated carbon,1.381
ethane (CC) + O=COc1cccc(NC(=O)CO)c1 -> CC(=O)Oc1cccc(NC(=O)CO)c1 + methane (C),reverse of the exchange of groups with methane,-0.452
CC(=O)Oc1cccc(NC(=O)CO)c1[N+](=O)[O-] + water (O) -> CC(=O)Oc1cccc(NC(=O)CO)c1 + nitric acid (O[N+](=O)[O-]),reverse of the nitration of the aromatic ring with nitric acid,1.123
CC(=O)Oc1cc(NC(=O)CO)ccc1Cl + hydrogen chloride (Cl) -> CC(=O)Oc1cccc(NC(=O)CO)c1 + chlorine (ClCl),reverse of the chlorination of the aromatic ring,1.217
acetic acid (CC(=O)O) + O=C(CO)Nc1cccc(O)c1 -> CC(=O)Oc1cccc(NC(=O)CO)c1 + water (O),reverse of the hydrolysis of the C(=O)-O bond,0.131
CC(=O)Oc1cccc(NC(=O)C(S)Cl)c1 + hydrogen chloride (Cl) -> CC(=O)Oc1cccc(NC(=O)CS)c1 + chlorine (ClCl),reverse of the chlorination of a saturated carbon,1.059
CC(=O)Nc1cccc(OC(C)=O)c1 + methanethiol (CS) -> CC(=O)Oc1cccc(NC(=O)CS)c1 + methane (C),reverse of the exchange of groups with methane,-0.164
acetic acid (CC(=O)O) + O=C(CS)Nc1cccc(O)c1 -> CC(=O)Oc1cccc(NC(=O)CS)c1 + water (O),reverse of the hydrolysis of the C(=O)-O bond,0.129
CC(=O)Oc1cccc(N)c1 + O=C(O)CS -> CC(=O)Oc1cccc(NC(=O)CS)c1 + water (O),reverse of the hydrolysis of the C(=O)-N bond,-0.197
O=C(CS)Nc1cccc(OC(=O)CCl)c1 + hydrogen chloride (Cl) -> CC(=O)Oc1cccc(NC(=O)CS)c1 + chlorine (ClCl),reverse of the chlorination of a saturated carbon,0.976
CC(=O)Oc1cc(Cl)cc(NC(=O)CS)c1 + hydrogen chloride (Cl) -> CC(=O)Oc1cccc(NC(=O)CS)c1 + chlorine (ClCl),reverse of the chlorination of the aromatic ring,1.240
CC(=O)Oc1cc(NC(=O)CS)ccc1Cl + hydrogen chloride (Cl) -> CC(=O)Oc1cccc(NC(=O)CS)c1 + chlorine (ClCl),reverse of the chlorination of the aromatic ring,1.223
CC(=O)Oc1ccc([N+](=O)[O-])c(NC(=O)CS)c1 + water (O) -> CC(=O)Oc1cccc(NC(=O)CS)c1 + nitric acid (O[N+](=O)[O-]),reverse of the nitration of the aromatic ring with nitric acid,1.233
CC(=O)Nc1cccc(C(C)=O)c1 + carbon dioxide (O=C=O) -> CC(=O)c1cccc(NC(=O)CC(=O)O)c1,reverse of the loss of carbon dioxide,0.299
COC(C)(O)c1cccc(NC(=O)CC(=O)O)c1 -> CC(=O)c1cccc(NC(=O)CC(=O)O)c1 + methanol (CO),reverse of the addition of methanol to the carbonyl group,0.287
CC(=O)Nc1cccc(C(C)=O)c1 + acetic acid (CC(=O)O) -> CC(=O)c1cccc(NC(=O)CC(=O)O)c1 + methane (C),reverse of the exchange of groups with methane,-0.095
CC(=O)c1cc(NC(=O)CC(=O)O)ccc1[N+](=O)[O-] + water (O) -> CC(=O)c1cccc(NC(=O)CC(=O)O)c1 + nitric acid (O[N+](=O)[O-]),reverse of the nitration of the aromatic ring with nitric acid,1.074
CC(=O)c1cccc(N)c1 + malonic acid (O=C(O)CC(=O)O) -> CC(=O)c1cccc(NC(=O)CC(=O)O)c1 + water (O),reverse of the hydrolysis of the C(=O)-N bond,-0.230
CC(=NO)c1cccc(NC(=O)CC(=O)O)c1 + water (O) -> CC(=O)c1cccc(NC(=O)CC(=O)O)c1 + hydroxylamine (NO),reverse of the oxime formation,0.417
CNC(=O)CC(=O)Nc1cccc(C(C)=O)c1 + water (O) -> CC(=O)c1cccc(NC(=O)CC(=O)O)c1 + methylamine (CN),reverse of the condensation of the acid with methylamine,0.383
COC(=O)CC(=O)Nc1cccc(C(C)=O)c1 + water (O) -> CC(=O)c1cccc(NC(=O)CC(=O)O)c1 + methanol (CO),reverse of the esterification with methanol,0.234
CC(=O)Nc1cccc(C(C)=O)c1 + neopentane (CC(C)(C)C) -> CC(=O)c1cccc(NC(=O)CC(C)(C)C)c1 + methane (C),reverse of the exchange of groups with methane,-0.089
CC(=O)c1cc(NC(=O)CC(C)(C)C)ccc1[N+](=O)[O-] + water (O) -> CC(=O)c1cccc(NC(=O)CC(C)(C)C)c1 + nitric acid (O[N+](=O)[O-]),reverse of the nitration of the aromatic ring with nitric acid,1.077
CC(=NO)c1cccc(NC(=O)CC(C)(C)C)c1 + water (O) -> CC(=O)c1cccc(NC(=O)CC(C)(C)C)c1 + hydroxylamine (NO),reverse of the oxime formation,0.393
CC(C)(C)CC(=O)Nc1cccc(C(C)(O)O)c1 -> CC(=O)c1cccc(NC(=O)CC(C)(C)C)c1 + water (O),reverse of the hydration of the carbonyl group,0.107
CC(O)c1cccc(NC(=O)CC(C)(C)C)c1 -> CC(=O)c1cccc(NC(=O)CC(C)(C)C)c1 + hydrogen ([H][H]),reverse of the hydrogenation of the C=O bond,0.515
ethane (CC) + CC(=O)c1cccc(NC(=O)CC(C)C)c1 -> CC(=O)c1cccc(NC(=O)CC(C)(C)C)c1 + methane (C),reverse of the exchange of groups with methane,-0.193
COC(C)(O)c1cccc(NC(=O)CC(C)(C)C)c1 -> CC(=O)c1cccc(NC(=O)CC(C)(C)C)c1 + methanol (CO),reverse of the addition of methanol to the carbonyl group,0.286
CC(=O)c1ccc(Cl)c(NC(=O)CC(C)(C)C)c1 + hydrogen chloride (Cl) -> CC(=O)c1cccc(NC(=O)CC(C)(C)C)c1 + chlorine (ClCl),reverse of the chlorination of the aromatic ring,1.311
CC(O)c1cccc(NC(=O)CC(F)(F)F)c1 -> CC(=O)c1cccc(NC(=O)CC(F)(F)F)c1 + hydrogen ([H][H]),reverse of the hydrogenation of the C=O bond,0.529
CC(=O)c1cc(NC(=O)CC(F)(F)F)ccc1[N+](=O)[O-] + water (O) -> CC(=O)c1cccc(NC(=O)CC(F)(F)F)c1 + nitric acid (O[N+](=O)[O-]),reverse of the nitration of the aromatic ring with nitric acid,1.052
CC(=O)c1cccc(NC(=O)C(Cl)C(F)(F)F)c1 + hydrogen chloride (Cl) -> CC(=O)c1cccc(NC(=O)CC(F)(F)F)c1 + chlorine (ClCl),reverse of the chlorination of a saturated carbon,0.997
CC(=NO)c1cccc(NC(=O)CC(F)(F)F)c1 + water (O) -> CC(=O)c1cccc(NC(=O)CC(F)(F)F)c1 + hydroxylamine (NO),reverse of the oxime formation,0.409
CC(=O)c1ccc([N+](=O)[O-])c(NC(=O)CC(F)(F)F)c1 + water (O) -> CC(=O)c1cccc(NC(=O)CC(F)(F)F)c1 + nitric acid (O[N+](=O)[O-]),reverse of the nitration of the aromatic ring with nitric acid,1.231
COC(C)(O)c1cccc(NC(=O)CC(F)(F)F)c1 -> CC(=O)c1cccc(NC(=O)CC(F)(F)F)c1 + methanol (CO),reverse of the addition of methanol to the carbonyl group,0.299
CC(=O)c1cccc(N)c1 + O=C(O)CC(F)(F)F -> CC(=O)c1cccc(NC(=O)CC(F)(F)F)c1 + water (O),reverse of the hydrolysis of the C(=O)-N bond,-0.136
acetaldehyde (CC=O) + Cc1cccc(NC(=O)CC(F)(F)F)c1 -> CC(=O)c1cccc(NC(=O)CC(F)(F)F)c1 + methane (C),reverse of the exchange of groups with methane,-0.445
CC(=O)c1cccc(N)c1 + carboxymethylcyclopropane (O=C(O)CC1CC1) -> CC(=O)c1cccc(NC(=O)CC2CC2)c1 + water (O),reverse of the hydrolysis of the C(=O)-N bond,-0.132
CC(=O)Nc1cccc(C(C)=O)c1 + methylcyclopropane (CC1CC1) -> CC(=O)c1cccc(NC(=O)CC2CC2)c1 + methane (C),reverse of the exchange of groups with methane,-0.163
CC(=O)c1cc(NC(=O)CC2CC2)cc([N+](=O)[O-])c1 + water (O) -> CC(=O)c1cccc(NC(=O)CC2CC2)c1 + nitric acid (O[N+](=O)[O-]),reverse of the nitration of the aromatic ring with nitric acid,1.275
CC(=O)c1cc(Cl)cc(NC(=O)CC2CC2)c1 + hydrogen chloride (Cl) -> CC(=O)c1cccc(NC(=O)CC2CC2)c1 + chlorine (ClCl),reverse of the chlorination of the aromatic ring,1.254
CC(O)(O)c1cccc(NC(=O)CC2CC2)c1 -> CC(=O)c1cccc(NC(=O)CC2CC2)c1 + water (O),reverse of the hydration of the carbonyl group,0.116
CC(=O)c1cccc(NC(=O)CC(C)C)c1 -> CC(=O)c1cccc(NC(=O)CC2CC2)c1 + hydrogen ([H][H]),reverse of the opening of the three-membered ring with hydrogen,1.624
CC(=O)c1cccc(NC(=O)CC2CC2Cl)c1 + hydrogen chloride (Cl) -> CC(=O)c1cccc(NC(=O)CC2CC2)c1 + chlorine (ClCl),reverse of the chlorination of a saturated carbon,1.229
CC(=O)c1ccc(Cl)c(NC(=O)CC2CC2)c1 + hydrogen chloride (Cl) -> CC(=O)c1cccc(NC(=O)CC2CC2)c1 + chlorine (ClCl),reverse of the chlorination of the aromatic ring,1.318
CC(=O)c1cccc(N)c1 + O=CCC(=O)O -> CC(=O)c1cccc(NC(=O)CC=O)c1 + water (O),reverse of the hydrolysis of the C(=O)-N bond,-0.202
CC(=O)c1cccc(NC(=O)CC(=O)O)c1 + water (O) -> CC(=O)c1cccc(NC(=O)CC=O)c1 + hydrogen peroxide (OO),reverse of the oxidation of the C(=O)-H group with hydrogen peroxide,3.844
CC(=O)c1cccc(NC(=O)CC(O)C#N)c1 -> CC(=O)c1cccc(NC(=O)CC=O)c1 + hydrogen cyanide (C#N),reverse of the addition of hydrogen cyanide to the carbonyl group,0.607
CC(O)(C#N)c1cccc(NC(=O)CC=O)c1 -> CC(=O)c1cccc(NC(=O)CC=O)c1 + hydrogen cyanide (C#N),reverse of the addition of hydrogen cyanide to the carbonyl group,0.313
COC(C)(O)c1cccc(NC(=O)CC=O)c1 -> CC(=O)c1cccc(NC(=O)CC=O)c1 + methanol (CO),reverse of the addition of methanol to the carbonyl group,0.290
CC(=O)c1cc(Cl)cc(NC(=O)CC=O)c1 + hydrogen chloride (Cl) -> CC(=O)c1cccc(NC(=O)CC=O)c1 + chlorine (ClCl),reverse of the chlorination of the aromatic ring,1.249
CC(=O)c1cccc(NC(=O)CCO)c1 -> CC(=O)c1cccc(NC(=O)CC=O)c1 + hydrogen ([H][H]),reverse of the hydrogenation of the C=O bond,0.826
CC(=NO)c1cccc(NC(=O)CC=O)c1 + water (O) -> CC(=O)c1cccc(NC(=O)CC=O)c1 + hydroxylamine (NO),reverse of the oxime formation,0.424
CC(=NO)c1cccc(NC(=O)CN(C)C)c1 + water (O) -> CC(=O)c1cccc(NC(=O)CN(C)C)c1 + hydroxylamine (NO),reverse of the oxime formation,0.419
CN=C(C)c1cccc(NC(=O)CN(C)C)c1 + water (O) -> CC(=O)c1cccc(NC(=O)CN(C)C)c1 + methylamine (CN),reverse of the imine formation with methylamine,-0.021
CN(C)CC(=O)Nc1cccc(C(=O)CCl)c1 + hydrogen chloride (Cl) -> CC(=O)c1cccc(NC(=O)CN(C)C)c1 + chlorine (ClCl),reverse of the chlorination of a saturated carbon,1.040
ethane (CC) + CN(C)CC(=O)Nc1cccc(C=O)c1 -> CC(=O)c1cccc(NC(=O)CN(C)C)c1 + methane (C),reverse of the exchange of groups with methane,-0.379
CC(=O)c1cccc(NC(=O)CN(C)C)c1Cl + hydrogen chloride (Cl) -> CC(=O)c1cccc(NC(=O)CN(C)C)c1 + chlorine (ClCl),reverse of the chlorination of the aromatic ring,1.074
acetaldehyde (CC=O) + Cc1cccc(NC(=O)CN(C)C)c1 -> CC(=O)c1cccc(NC(=O)CN(C)C)c1 + methane (C),reverse of the exchange of groups with methane,-0.464
CC(=O)c1cccc(NC(=O)C(Cl)N(C)C)c1 + hydrogen chloride (Cl) -> CC(=O)c1cccc(NC(=O)CN(C)C)c1 + chlorine (ClCl),reverse of the chlorination of a saturated carbon,1.269
CN(C)CC(=O)Nc1cccc(C(C)(O)O)c1 -> CC(=O)c1cccc(NC(=O)CN(C)C)c1 + water (O),reverse of the hydration of the carbonyl group,0.118
CC(=O)c1cc(NC(=O)CN)ccc1[N+](=O)[O-] + water (O) -> CC(=O)c1cccc(NC(=O)CN)c1 + nitric acid (O[N+](=O)[O-]),reverse of the nitration of the aromatic ring with nitric acid,1.090
CC(=O)c1cccc(NC(=O)CN)c1Cl + hydrogen chloride (Cl) -> CC(=O)c1cccc(NC(=O)CN)c1 + chlorine (ClCl),reverse of the chlorination of the aromatic ring,1.067
CC(=NO)c1cccc(NC(=O)CN)c1 + water (O) -> CC(=O)c1cccc(NC(=O)CN)c1 + hydroxylamine (NO),reverse of the oxime formation,0.419
CC(O)(O)c1cccc(NC(=O)CN)c1 -> CC(=O)c1cccc(NC(=O)CN)c1 + water (O),reverse of the hydration of the carbonyl group,0.116
CC(O)c1cccc(NC(=O)CN)c1 -> CC(=O)c1cccc(NC(=O)CN)c1 + hydrogen ([H][H]),reverse of the hydrogenation of the C=O bond,0.515
CN=C(C)c1cccc(NC(=O)CN)c1 + water (O) -> CC(=O)c1cccc(NC(=O)CN)c1 + methylamine (CN),reverse of the imine formation with methylamine,-0.022
CC(O)(C#N)c1cccc(NC(=O)CN)c1 -> CC(=O)c1cccc(NC(=O)CN)c1 + hydrogen cyanide (C#N),reverse of the addition of hydrogen cyanide to the carbonyl group,0.341
COC(C)(O)c1cccc(NC(=O)CN)c1 -> CC(=O)c1cccc(NC(=O)CN)c1 + methanol (CO),reverse of the addition of methanol to the carbonyl group,0.278
COC(C)(O)c1cccc(NC(=O)CO)c1 -> CC(=O)c1cccc(NC(=O)CO)c1 + methanol (CO),reverse of the addition of methanol to the carbonyl group,0.314
ethane (CC) + O=Cc1cccc(NC(=O)CO)c1 -> CC(=O)c1cccc(NC(=O)CO)c1 + methane (C),reverse of the exchange of groups with methane,-0.380
CC(O)(O)c1cccc(NC(=O)CO)c1 -> CC(=O)c1cccc(NC(=O)CO)c1 + water (O),reverse of the hydration of the carbonyl group,0.132
CC(=O)c1cc(NC(=O)CO)cc([N+](=O)[O-])c1 + water (O) -> CC(=O)c1cccc(NC(=O)CO)c1 + nitric acid (O[N+](=O)[O-]),reverse of the nitration of the aromatic ring with nitric acid,1.273
CC(=O)c1cccc(NC(=O)C(O)Cl)c1 + hydrogen chloride (Cl) -> CC(=O)c1cccc(NC(=O)CO)c1 + chlorine (ClCl),reverse of the chlorination of a saturated carbon,1.375
CC(=O)c1cccc(NC(=O)C=O)c1 + hydrogen ([H][H]) -> CC(=O)c1cccc(NC(=O)CO)c1,reverse of the loss of hydrogen from the alcohol,-0.885
CC(=NO)c1cccc(NC(=O)CO)c1 + water (O) -> CC(=O)c1cccc(NC(=O)CO)c1 + hydroxylamine (NO),reverse of the oxime formation,0.428
acetaldehyde (CC=O) + Cc1cccc(NC(=O)CO)c1 -> CC(=O)c1cccc(NC(=O)CO)c1 + methane (C),reverse of the exchange of groups with methane,-0.450
CS(=O)(=O)CC(=O)Nc1cccc(C(=O)CCl)c1 + hydrogen chloride (Cl) -> CC(=O)c1cccc(NC(=O)CS(C)(=O)=O)c1 + chlorine (ClCl),reverse of the chlorination of a saturated carbon,1.026
CC(=NO)c1cccc(NC(=O)CS(C)(=O)=O)c1 + water (O) -> CC(=O)c1cccc(NC(=O)CS(C)(=O)=O)c1 + hydroxylamine (NO),reverse of the oxime formation,0.437
CC(=O)c1cc(Cl)cc(NC(=O)CS(C)(=O)=O)c1 + hydrogen chloride (Cl) -> CC(=O)c1cccc(NC(=O)CS(C)(=O)=O)c1 + chlorine (ClCl),reverse of the chlorination of the aromatic ring,1.236
COC(C)(O)c1cccc(NC(=O)CS(C)(=O)=O)c1 -> CC(=O)c1cccc(NC(=O)CS(C)(=O)=O)c1 + methanol (CO),reverse of the addition of methanol to the carbonyl group,0.287
CC(=O)c1ccc(Cl)c(NC(=O)CS(C)(=O)=O)c1 + hydrogen chloride (Cl) -> CC(=O)c1cccc(NC(=O)CS(C)(=O)=O)c1 + chlorine (ClCl),reverse of the chlorination of the aromatic ring,1.256
CC(O)(O)c1cccc(NC(=O)CS(C)(=O)=O)c1 -> CC(=O)c1cccc(NC(=O)CS(C)(=O)=O)c1 + water (O),reverse of the hydration of the carbonyl group,0.133
CC(=O)c1cccc(NC(=O)CS(C)(=O)=O)c1[N+](=O)[O-] + water (O) -> CC(=O)c1cccc(NC(=O)CS(C)(=O)=O)c1 + nitric acid (O[N+](=O)[O-]),reverse of the nitration of the aromatic ring with nitric acid,0.910
CC(=O)c1cccc(N)c1 + CS(=O)(=O)CC(=O)O -> CC(=O)c1cccc(NC(=O)CS(C)(=O)=O)c1 + water (O),reverse of the hydrolysis of the C(=O)-N bond,-0.258
CC(C)(C)CC(=O)Nc1ccc(Cl)c(C(=O)O)c1 + hydrogen chloride (Cl) -> CC(C)(C)CC(=O)Nc1cccc(C(=O)O)c1 + chlorine (ClCl),reverse of the chlorination of the aromatic ring,1.014
CC(C)(C)CC(=O)O + Nc1cccc(C(=O)O)c1 -> CC(C)(C)CC(=O)Nc1cccc(C(=O)O)c1 + water (O),reverse of the hydrolysis of the C(=O)-N bond,-0.091
CNC(=O)c1cccc(NC(=O)CC(C)(C)C)c1 + water (O) -> CC(C)(C)CC(=O)Nc1cccc(C(=O)O)c1 + methylamine (CN),reverse of the condensation of the acid with methylamine,0.267
Cc1cccc(NC(=O)CC(C)(C)C)c1 + formic acid (O=CO) -> CC(C)(C)CC(=O)Nc1cccc(C(=O)O)c1 + methane (C),reverse of the exchange of groups with methane,-0.443
CC(C)(C)CC(=O)Nc1cc(C(=O)O)ccc1Cl + hydrogen chloride (Cl) -> CC(C)(C)CC(=O)Nc1cccc(C(=O)O)c1 + chlorine (ClCl),reverse of the chlorination of the aromatic ring,1.278
COC(=O)c1cccc(NC(=O)CC(C)(C)C)c1 + water (O) -> CC(C)(C)CC(=O)Nc1cccc(C(=O)O)c1 + methanol (CO),reverse of the esterification with methanol,0.216
CC(C)(C)CC(=O)Nc1ccc([N+](=O)[O-])c(C(=O)O)c1 + water (O) -> CC(C)(C)CC(=O)Nc1cccc(C(=O)O)c1 + nitric acid (O[N+](=O)[O-]),reverse of the nitration of the aromatic ring with nitric acid,0.997
CC(C)(C)CC(=O)Nc1ccccc1 + carbon dioxide (O=C=O) -> CC(C)(C)CC(=O)Nc1cccc(C(=O)O)c1,reverse of the loss of carbon dioxide,0.155